Calculated positions (bohr), a molecule relaxed and distorted. Atoms in the order of the SMILES, hydrogens last

CC(=O)OCSC(=O)COc1ccccc1

Relaxed:
atom x y z
C1 -3.184 1.136 5.151
C2 -0.388 1.540 5.073
O3 1.180 0.277 6.125
O4 0.203 3.533 3.573
C5 2.830 3.864 3.128
S6 4.009 1.518 0.966
C7 3.075 3.048 -1.876
O8 2.272 5.174 -2.006
C9 3.428 1.406 -4.216
O10 3.228 -1.192 -3.705
C11 0.881 -2.073 -3.044
C12 0.785 -4.612 -2.354
C13 -1.490 -5.679 -1.630
C14 -3.692 -4.231 -1.588
C15 -3.579 -1.707 -2.283
C16 -1.298 -0.603 -3.011
H17 -4.171 2.928 5.319
H18 -3.749 0.257 3.376
H19 -3.651 -0.110 6.709
H20 3.900 3.673 4.868
H21 3.032 5.717 2.279
H22 2.088 2.040 -5.649
H23 5.340 1.701 -4.918
H24 2.513 -5.700 -2.382
H25 -1.549 -7.647 -1.089
H26 -5.467 -5.069 -1.024
H27 -5.269 -0.561 -2.265
H28 -1.269 1.374 -3.514

0.0872 hartree higher:
atom x y z
C1 -3.124 1.025 5.134
C2 -0.399 1.622 5.038
O3 1.273 0.362 6.190
O4 0.304 3.555 3.549
C5 2.880 3.814 3.059
S6 3.985 1.523 0.902
C7 3.053 3.186 -1.815
O8 2.319 5.191 -2.098
C9 3.458 1.376 -4.243
O10 3.197 -1.185 -3.877
C11 0.928 -2.225 -3.090
C12 0.804 -4.850 -2.351
C13 -1.520 -5.683 -1.581
C14 -3.622 -4.192 -1.550
C15 -3.714 -1.787 -2.301
C16 -1.294 -0.495 -2.957
H17 -4.163 2.788 5.331
H18 -3.667 0.352 3.458
H19 -3.646 -0.122 6.686
H20 3.892 3.672 4.845
H21 2.997 5.714 2.194
H22 2.046 2.139 -5.674
H23 5.370 1.592 -5.119
H24 2.516 -5.670 -2.374
H25 -1.634 -7.573 -1.080
H26 -5.513 -4.915 -1.091
H27 -5.168 -0.718 -2.256
H28 -1.286 1.317 -3.466